**Computed isomers of C9H16S (isolated molecules, 298.15 K, from a machine-learned potential, ±0.009 eV)**

isomer,ΔH relative to the lowest isomer listed (eV)
C1CC[C@H]2CSC[C@H]2CC1,0.042
C1CC[C@H]2CSC[C@@H]2CC1,0.000